Proton affinities of C=C(CCO)C1CC1, calculated (gas phase, 298.15 K, machine-learned potential, ±1.9 kJ/mol):

ion formed: atom, proton affinity (kJ/mol)
C=C(CC[OH2+])C1CC1: O, 823.7